# Electron affinities of radicals (calculated, gas phase, 298.15 K, from a machine-learned potential, ±0.6 kcal/mol)

{"radical": "[CH2]C(=O)NCCCCO", "anion": "[CH2-]C(=O)NCCCCO", "electron_affinity_kcal_per_mol": 45.6}
{"radical": "[CH2]S(=O)(=O)c1cccc(C(=O)NCCN)c1", "anion": "[CH2-]S(=O)(=O)c1cccc(C(=O)NCCN)c1", "electron_affinity_kcal_per_mol": 59.3}
{"radical": "CC(=O)[N]CCCCO", "anion": "CC(=O)[N-]CCCCO", "electron_affinity_kcal_per_mol": 70.6}
{"radical": "CC1=Cc2cccc(C(=O)O)c2[N]1", "anion": "Cc1cc2cccc(C(=O)O)c2[n-]1", "electron_affinity_kcal_per_mol": 73.2}
{"radical": "CS(=O)(=O)c1cccc(C(=O)[N]CCN)c1", "anion": "CS(=O)(=O)c1cccc(C(=O)[N-]CCN)c1", "electron_affinity_kcal_per_mol": 77.7}
{"radical": "Cc1cc2cccc(C([O])=O)c2[nH]1", "anion": "Cc1cc2cccc(C(=O)[O-])c2[nH]1", "electron_affinity_kcal_per_mol": 88.7}